# Isomers, computed (gas phase, 298.15 K)

## C12H25NSi (±0.2 kcal/mol)

{"isomer": "C[Si](C)(C)N1CC[C@H]2CCCC[C@@H]2C1", "delta_h_relative_to_the_lowest_isomer_listed_kcal_per_mol": 0.0}
{"isomer": "C[Si](C)(C)N1CC[C@H]2CCCC[C@H]2C1", "delta_h_relative_to_the_lowest_isomer_listed_kcal_per_mol": 7.9}

## C11H16BrN3O (±0.3 kcal/mol)

{"isomer": "Br[C@H]1[C@H]2CCC[C@H]2C[C@@H]1OCc1nc[nH]n1", "delta_h_relative_to_the_lowest_isomer_listed_kcal_per_mol": 0.0}
{"isomer": "Br[C@H]1[C@H]2CCC[C@@H]2C[C@@H]1OCc1nc[nH]n1", "delta_h_relative_to_the_lowest_isomer_listed_kcal_per_mol": 6.2}
{"isomer": "Br[C@H]1[C@H]2CCC[C@@H]2C[C@H]1OCc1nc[nH]n1", "delta_h_relative_to_the_lowest_isomer_listed_kcal_per_mol": 8.7}
{"isomer": "Br[C@H]1[C@@H]2CCC[C@H]2C[C@H]1OCc1nc[nH]n1", "delta_h_relative_to_the_lowest_isomer_listed_kcal_per_mol": 9.3}

## C8H18N2O (±0.2 kcal/mol)

{"isomer": "COCCN(C)/C=C/N(C)C", "delta_h_relative_to_the_lowest_isomer_listed_kcal_per_mol": 0.0}
{"isomer": "COCCN(C)/C=C\\N(C)C", "delta_h_relative_to_the_lowest_isomer_listed_kcal_per_mol": 1.5}

## C2H5BrClNO2S (±0.4 kcal/mol)

{"isomer": "O=S(=O)(CBr)NCCl", "delta_h_relative_to_the_lowest_isomer_listed_kcal_per_mol": 0.0}
{"isomer": "O=S(=O)(CCl)NCBr", "delta_h_relative_to_the_lowest_isomer_listed_kcal_per_mol": 0.6}

## C11H15N5O2 (±0.3 kcal/mol)

{"isomer": "O=C(O)c1ccc(/N=C/[C@]23NCNC[C@H]2CN3)[nH]1", "delta_h_relative_to_the_lowest_isomer_listed_kcal_per_mol": 0.0}
{"isomer": "O=C(O)c1ccc(/N=C\\[C@]23NCNC[C@H]2CN3)[nH]1", "delta_h_relative_to_the_lowest_isomer_listed_kcal_per_mol": 3.9}
{"isomer": "O=C(O)c1ccc(/N=C/[C@]23NCNC[C@@H]2CN3)[nH]1", "delta_h_relative_to_the_lowest_isomer_listed_kcal_per_mol": 16.6}
{"isomer": "O=C(O)c1ccc(/N=C\\[C@]23NCNC[C@@H]2CN3)[nH]1", "delta_h_relative_to_the_lowest_isomer_listed_kcal_per_mol": 20.4}

## C9H12F3NO (±0.6 kcal/mol)

{"isomer": "N#CC[C@@H]1CC[C@H](OC(F)(F)F)CC1", "delta_h_relative_to_the_lowest_isomer_listed_kcal_per_mol": 0.0}
{"isomer": "CC(C)(C)c1oc(N)cc1C(F)(F)F", "delta_h_relative_to_the_lowest_isomer_listed_kcal_per_mol": 12.5}
{"isomer": "C=C[C@H](C[C@@H](C=C)C(F)(F)F)C(N)=O", "delta_h_relative_to_the_lowest_isomer_listed_kcal_per_mol": 15.1}
{"isomer": "O=C1C[C@H](C(F)(F)F)CCN1C1CC1", "delta_h_relative_to_the_lowest_isomer_listed_kcal_per_mol": 15.5}
{"isomer": "O=C1C[C@H](C2CC2)CCN1C(F)(F)F", "delta_h_relative_to_the_lowest_isomer_listed_kcal_per_mol": 16.5}
{"isomer": "COc1[nH]cc(C(F)(F)F)c1C(C)C", "delta_h_relative_to_the_lowest_isomer_listed_kcal_per_mol": 19.2}
{"isomer": "CCc1cc(N(C)C)c(C(F)(F)F)o1", "delta_h_relative_to_the_lowest_isomer_listed_kcal_per_mol": 32.0}
{"isomer": "CN(C)/C=C/C=C/C=C/OC(F)(F)F", "delta_h_relative_to_the_lowest_isomer_listed_kcal_per_mol": 47.0}